Calculated bond lengths and angles (isolated molecules, atoms numbered as in the SMILES, hydrogens last)

C#C[C@]1(Br)C[C@H](C(=O)Nc2ncon2)NN1

bond: length (Å)
C1#C2: 1.204
C2-C3: 1.449
C3-Br4: 2.040
C3-C5: 1.521
C5-C6: 1.535
C6-C7: 1.510
C7=O8: 1.212
C7-N9: 1.382
N9-C10: 1.373
C10:N11: 1.376
N11:C12: 1.291
C12:O13: 1.326
O13:N14: 1.406
C6-N15: 1.467
N15-N16: 1.453
N16-C3: 1.421
N14:C10: 1.307

angle: value (degrees)
C1-C2-C3: 178.7
C2-C3-Br4: 105.3
C2-C3-C5: 116.3
C2-C3-N16: 113.2
Br4-C3-C5: 106.7
Br4-C3-N16: 111.7
C5-C3-N16: 103.6
C3-C5-C6: 100.1
C5-C6-C7: 111.7
C5-C6-N15: 105.1
C7-C6-N15: 109.2
C6-C7-O8: 122.5
C6-C7-N9: 118.6
O8-C7-N9: 118.9

C#C[C@]1(Br)C[C@@H](C(=O)Nc2ncon2)NN1

bond: length (Å)
C1#C2: 1.204
C2-C3: 1.449
C3-Br4: 2.032
C3-C5: 1.522
C5-C6: 1.527
C6-C7: 1.531
C7=O8: 1.207
C7-N9: 1.369
N9-C10: 1.373
C10:N11: 1.378
N11:C12: 1.291
C12:O13: 1.325
O13:N14: 1.413
C6-N15: 1.476
N15-N16: 1.457
N16-C3: 1.425
N14:C10: 1.308

angle: value (degrees)
C1-C2-C3: 178.7
C2-C3-Br4: 105.6
C2-C3-C5: 116.3
C2-C3-N16: 112.5
Br4-C3-C5: 107.6
Br4-C3-N16: 111.3
C5-C3-N16: 103.5
C3-C5-C6: 101.7
C5-C6-C7: 112.0
C5-C6-N15: 105.8
C7-C6-N15: 113.5
C6-C7-O8: 121.0
C6-C7-N9: 113.6
O8-C7-N9: 125.3

CN(C)[C@H]1C[C@H](S)CO1

bond: length (Å)
C1-N2: 1.454
N2-C3: 1.456
N2-C4: 1.431
C4-C5: 1.536
C5-C6: 1.525
C6-S7: 1.803
C6-C8: 1.520
C8-O9: 1.415
O9-C4: 1.449

angle: value (degrees)
C1-N2-C3: 110.5
C1-N2-C4: 114.1
C3-N2-C4: 111.6
N2-C4-C5: 114.5
N2-C4-O9: 111.6
C5-C4-O9: 105.6
C4-C5-C6: 104.1
C5-C6-S7: 116.5
C5-C6-C8: 101.2
S7-C6-C8: 115.1
C6-C8-O9: 104.7
C8-O9-C4: 109.5

CCOc1ccc(NC)c2coc(C(=O)O)c12

bond: length (Å)
C1-C2: 1.507
C2-O3: 1.426
O3-C4: 1.367
C4:C5: 1.361
C5:C6: 1.436
C6:C7: 1.366
C7-N8: 1.386
N8-C9: 1.447
C7:C10: 1.435
C10:C11: 1.369
C11:O12: 1.340
O12:C13: 1.358
C13-C14: 1.480
C14=O15: 1.201
C14-O16: 1.337
C13:C17: 1.385
C17:C4: 1.430
C17:C10: 1.437

angle: value (degrees)
C1-C2-O3: 107.4
C2-O3-C4: 117.9
O3-C4-C5: 125.4
O3-C4-C17: 115.9
C5-C4-C17: 118.7
C4-C5-C6: 122.2
C5-C6-C7: 121.8
C6-C7-N8: 124.7
C6-C7-C10: 116.8
N8-C7-C10: 118.4
C7-N8-C9: 118.6
C7-C10-C11: 132.2
C7-C10-C17: 121.9
C11-C10-C17: 105.8

N[C@](O)(COC(F)(F)F)Oc1ccccc1

bond: length (Å)
N1-C2: 1.426
C2-O3: 1.405
C2-C4: 1.521
C4-O5: 1.434
O5-C6: 1.339
C6-F7: 1.321
C6-F8: 1.338
C6-F9: 1.335
C2-O10: 1.411
O10-C11: 1.386
C11:C12: 1.389
C12:C13: 1.390
C13:C14: 1.391
C14:C15: 1.391
C15:C16: 1.391
C16:C11: 1.391

angle: value (degrees)
N1-C2-O3: 109.4
N1-C2-C4: 110.6
N1-C2-O10: 108.9
O3-C2-C4: 107.5
O3-C2-O10: 108.7
C4-C2-O10: 111.6
C2-C4-O5: 107.4
C4-O5-C6: 115.0
O5-C6-F7: 108.2
O5-C6-F8: 112.5
O5-C6-F9: 112.5
F7-C6-F8: 108.4
F7-C6-F9: 108.4
F8-C6-F9: 106.7